Tautomeric equilibria, calculated (isolated molecules, 298.15 K, ±0.7 kcal/mol)

tautomer A: tautomer B, ΔH (A to B) (kcal/mol), ΔG (A to B) (kcal/mol)
O=S(=O)(NCCO)C1=CC=CC(=S)C1: O=S(=O)(NCCO)c1cccc(S)c1, -24.1, -23.3
NC(C=O)C(O)NCc1ccc([N+](=O)[O-])cc1: NC(CO)C(=O)NCc1ccc([N+](=O)[O-])cc1, -19.5, -19.3
NC(CO)=C(O)NCc1ccc([N+](=O)[O-])cc1: NC(CO)C(=O)NCc1ccc([N+](=O)[O-])cc1, -24.7, -24.4
NC(CO)C(O)=NCc1ccc([N+](=O)[O-])cc1: NC(CO)C(=O)NCc1ccc([N+](=O)[O-])cc1, -12.4, -12.6
NC(=CO)C(O)NCc1ccc([N+](=O)[O-])cc1: NC(CO)C(=O)NCc1ccc([N+](=O)[O-])cc1, -26.6, -25.6